## Calculated reaction enthalpies from bond strengths (gas phase, 298.15 K, bond dissociation enthalpies in kcal/mol, from a machine-learned potential, ±0.4 kcal/mol)

CCCC=CN + hydrogen bromide, Br → NC=CBr + propane, CCC; broken C-C in CCCC=CN 101.4, Br-H in hydrogen bromide, Br 87.2; formed C-Br in NC=CBr 84.0, C-H in propane, CCC 101.4; ΔH 188.6 - 185.4 = 3.2 kcal/mol